# Effects of one substituent (computed, isolated molecules, 298.15 K, from a machine-learned potential, ±0.6 kcal/mol)

## Bond dissociation enthalpy

substituent  molecule                  product                           bond dissociation enthalpy (kcal/mol)
chloro       NC(N)C(=O)OCCl            N[C](N)C(=O)OCCl + [H]            73.5
acetamido    CC(=O)NCOC(=O)C(N)N       CC(=O)NCOC(=O)[C](N)N + [H]       73.9
nitro        NC(N)C(=O)OC[N+](=O)[O-]  N[C](N)C(=O)OC[N+](=O)[O-] + [H]  73.9
ethyl        CCCOC(=O)C(N)N            CCCOC(=O)[C](N)N + [H]            75.2
phenyl       NC(N)C(=O)OCc1ccccc1      N[C](N)C(=O)OCc1ccccc1 + [H]      75.6

substituent     molecule                      product                               bond dissociation enthalpy (kcal/mol)
4-methylphenyl  Cc1ccc(-c2c[nH]c3ccccc23)cc1  Cc1ccc(-c2c[nH]c3cc[c]cc23)cc1 + [H]  113.0
isopropyl       CC(C)c1c[nH]c2ccccc12         CC(C)c1c[nH]c2cc[c]cc12 + [H]         112.9
chloromethyl    ClCc1c[nH]c2ccccc12           ClCc1c[nH]c2cc[c]cc12 + [H]           113.1
methyl          Cc1c[nH]c2ccccc12             Cc1c[nH]c2cc[c]cc12 + [H]             113.0
carboxy         O=C(O)c1c[nH]c2ccccc12        O=C(O)c1c[nH]c2cc[c]cc12 + [H]        113.0

## Hydration of the carbonyl group with O

substituent     molecule                             product                                reaction enthalpy (kcal/mol)
nitro           O=C(CC(O)CO)C[N+](=O)[O-]            O=[N+]([O-])CC(O)(O)CC(O)CO            -9.2
isopropenyl     C=C(C)CC(=O)CC(O)CO                  C=C(C)CC(O)(O)CC(O)CO                  -4.8
4-nitrophenyl   O=C(Cc1ccc([N+](=O)[O-])cc1)CC(O)CO  O=[N+]([O-])c1ccc(CC(O)(O)CC(O)CO)cc1  -6.4
trimethylsilyl  C[Si](C)(C)CC(=O)CC(O)CO             C[Si](C)(C)CC(O)(O)CC(O)CO             -2.4
acetoxy         CC(=O)OCC(=O)CC(O)CO                 CC(=O)OCC(O)(O)CC(O)CO                 -6.7